Calculated isomers of C8H9NO2Si (isolated molecules, 298.15 K, ±0.9 kJ/mol):

isomer: enthalpy above the lowest of these (kJ/mol)
O=[N+]([O-])c1ccc(/C=C/[SiH3])cc1: 0
O=[N+]([O-])c1ccc(/C=C\[SiH3])cc1: 10